# Computed bonds broken and formed (gas phase, 298.15 K, bond dissociation enthalpies in kJ/mol, ±3 kJ/mol)

Cn1cc(OC(F)(F)F)c(S)c1CCCc1cncs1 + [H][H] → CCc1c(S)c(OC(F)(F)F)cn1C + Cc1cncs1
Broken: C-C in Cn1cc(OC(F)(F)F)c(S)c1CCCc1cncs1 324.3, H-H in [H][H] 435.4
Formed: C-H in CCc1c(S)c(OC(F)(F)F)cn1C 424.0, C-H in Cc1cncs1 369.1
ΔH = 759.7 - 793.1 = -33.4 kJ/mol

Cn1ccc(C(=O)O)n1 + ClCl → Cl + Cn1nc(C(=O)O)cc1Cl
Broken: H-C in Cn1ccc(C(=O)O)n1 502.0, Cl-Cl in ClCl 242.0
Formed: H-Cl in Cl 431.1, C-Cl in Cn1nc(C(=O)O)cc1Cl 421.7
ΔH = 744.0 - 852.8 = -108.8 kJ/mol